# Calculated bonds broken and formed (isolated molecules, 298.15 K, bond dissociation enthalpies in kJ/mol, from a machine-learned potential, ±2 kJ/mol)

CC(=O)NCS(=O)(=O)NCCO + water, O → CC(=O)NO + CS(=O)(=O)NCCO: ΔH 178 kJ/mol
  broken: N-C in CC(=O)NCS(=O)(=O)NCCO 412, O-H in water, O 496
  formed: N-O in CC(=O)NO 294, C-H in CS(=O)(=O)NCCO 436

CS(=O)(=O)CNc1cccc(CO)c1 + water, O → hydrogen peroxide, OO + Cc1cccc(NCS(C)(=O)=O)c1: ΔH 251 kJ/mol
  broken: O-C in CS(=O)(=O)CNc1cccc(CO)c1 341, O-H in water, O 496
  formed: O-O in hydrogen peroxide, OO 210, C-H in Cc1cccc(NCS(C)(=O)=O)c1 376